## Effects of one substituent, calculated (isolated molecules, 298.15 K, ±0.03 eV)

### Bond dissociation enthalpy

| substituent | molecule | product | bond dissociation enthalpy (eV) |
| --- | --- | --- | --- |
| oxiranyl | O=C(O)N(c1ccc(F)cc1)C1CO1 | O=[C]N(c1ccc(F)cc1)C1CO1 + [OH] | 4.699 |
| H | O=C(O)Nc1ccc(F)cc1 | O=[C]Nc1ccc(F)cc1 + [OH] | 4.736 |
| tert-butyl | CC(C)(C)N(C(=O)O)c1ccc(F)cc1 | CC(C)(C)N([C]=O)c1ccc(F)cc1 + [OH] | 4.634 |
| trifluoromethyl | O=C(O)N(c1ccc(F)cc1)C(F)(F)F | O=[C]N(c1ccc(F)cc1)C(F)(F)F + [OH] | 4.638 |
| ethyl | CCN(C(=O)O)c1ccc(F)cc1 | CCN([C]=O)c1ccc(F)cc1 + [OH] | 4.640 |
| cyclopropyl | O=C(O)N(c1ccc(F)cc1)C1CC1 | O=[C]N(c1ccc(F)cc1)C1CC1 + [OH] | 4.621 |
| 2-hydroxyethyl | O=C(O)N(CCO)c1ccc(F)cc1 | O=[C]N(CCO)c1ccc(F)cc1 + [OH] | 4.692 |

| substituent | molecule | product | bond dissociation enthalpy (eV) |
| --- | --- | --- | --- |
| methoxy | COc1cccc(S(=O)(=O)NCBr)c1 | COc1[c]c(S(=O)(=O)NCBr)ccc1 + [H] | 4.964 |
| carboxy | O=C(O)c1cccc(S(=O)(=O)NCBr)c1 | O=C(O)c1[c]c(S(=O)(=O)NCBr)ccc1 + [H] | 5.024 |
| hydroxy | O=S(=O)(NCBr)c1cccc(O)c1 | O=S(=O)(NCBr)c1[c]c(O)ccc1 + [H] | 4.998 |
| nitro | O=[N+]([O-])c1cccc(S(=O)(=O)NCBr)c1 | O=[N+]([O-])c1[c]c(S(=O)(=O)NCBr)ccc1 + [H] | 5.070 |
| methylthio | CSc1cccc(S(=O)(=O)NCBr)c1 | CSc1[c]c(S(=O)(=O)NCBr)ccc1 + [H] | 4.935 |
| carbamoyl | NC(=O)c1cccc(S(=O)(=O)NCBr)c1 | NC(=O)c1[c]c(S(=O)(=O)NCBr)ccc1 + [H] | 4.859 |
| methyl | Cc1cccc(S(=O)(=O)NCBr)c1 | Cc1[c]c(S(=O)(=O)NCBr)ccc1 + [H] | 4.951 |
| dimethylamino | CN(C)c1cccc(S(=O)(=O)NCBr)c1 | CN(C)c1[c]c(S(=O)(=O)NCBr)ccc1 + [H] | 4.893 |

### Deprotonation enthalpy

| substituent | molecule | product | deprotonation enthalpy (eV) |
| --- | --- | --- | --- |
| hydroxymethyl | COC(=O)N1CCC(CO)CC1=O | COC(=O)N1CCC(CO)[CH-]C1=O | 15.364 |
| carboxy | COC(=O)N1CCC(C(=O)O)CC1=O | COC(=O)N1CCC(C(=O)O)[CH-]C1=O | 15.439 |
| acetoxy | COC(=O)N1CCC(OC(C)=O)CC1=O | COC(=O)N1CCC(OC(C)=O)[CH-]C1=O | 15.329 |
| benzyl | COC(=O)N1CCC(Cc2ccccc2)CC1=O | COC(=O)N1CCC(Cc2ccccc2)[CH-]C1=O | 15.602 |
| carbamoyl | COC(=O)N1CCC(C(N)=O)CC1=O | COC(=O)N1CCC(C(N)=O)[CH-]C1=O | 15.226 |
| aminomethyl | COC(=O)N1CCC(CN)CC1=O | COC(=O)N1CCC(CN)[CH-]C1=O | 15.615 |
| methoxy | COC(=O)N1CCC(OC)CC1=O | COC(=O)N1CCC(OC)[CH-]C1=O | 15.451 |
| nitro | COC(=O)N1CCC([N+](=O)[O-])CC1=O | COC(=O)N1CCC([N+](=O)[O-])[CH-]C1=O | 15.002 |